## Calculated enthalpies of isomers of C9H12N2O2 (gas phase, 298.15 K, machine-learned potential, ±1 kJ/mol)

isomer	enthalpy above the lowest of these (kJ/mol)
CC(C)[C@H]1C(=O)NC(=O)[C@@H]1CC#N	0.0
CC(C)[C@H]1C(=O)NC(=O)[C@H]1CC#N	7.4